Bonds broken and formed (computed, isolated molecules, 298.15 K, bond dissociation enthalpies in kcal/mol, ±0.5 kcal/mol)

CCCC(=O)NCC(F)(F)F + OO (hydrogen peroxide) → ONCC(F)(F)F + CCCC(=O)O; broken N-C in CCCC(=O)NCC(F)(F)F 97.5, O-O in OO (hydrogen peroxide) 50.1; formed N-O in ONCC(F)(F)F 62.8, C-O in CCCC(=O)O 109.4; ΔH 147.6 - 172.2 = -24.6 kcal/mol

NC(Cl)C(=O)NCF + C (methane) → CC(=O)NCF + NCCl; broken C-C in NC(Cl)C(=O)NCF 82.7, C-H in C (methane) 104.7; formed C-C in CC(=O)NCF 89.1, C-H in NCCl 96.1; ΔH 187.4 - 185.2 = 2.2 kcal/mol

FC(F)N1CCCC1 + OO (hydrogen peroxide) → OC1CCN(C(F)F)C1 + O (water); broken C-H in FC(F)N1CCCC1 97.5, O-O in OO (hydrogen peroxide) 50.1; formed C-O in OC1CCN(C(F)F)C1 94.5, H-O in O (water) 118.6; ΔH 147.6 - 213.1 = -65.5 kcal/mol